Calculated bond strengths (isolated molecules, 298.15 K, ±2 kJ/mol):

CS(=O)(=O)c1cnc(N)cn1

bond	radicals formed	bond dissociation enthalpy (kJ/mol)
C-S	methyl radical ([CH3]) + Nc1cnc([S](=O)=O)cn1	304
C-S	C[S](=O)=O + Nc1cn[c]cn1	328
N-H	CS(=O)(=O)c1cnc([NH])cn1 + hydrogen atom ([H])	409
C-H	[CH2]S(=O)(=O)c1cnc(N)cn1 + hydrogen atom ([H])	438
C-H	CS(=O)(=O)c1cnc(N)[c]n1 + hydrogen atom ([H])	446
C-N	CS(=O)(=O)c1cn[c]cn1 + amino radical ([NH2])	450
C-H	CS(=O)(=O)c1[c]nc(N)cn1 + hydrogen atom ([H])	461

CS(=O)(=O)c1cnc(S(C)(=O)=O)cn1

bond	radicals formed	bond dissociation enthalpy (kJ/mol)
C-S	methyl radical ([CH3]) + CS(=O)(=O)c1cnc([S](=O)=O)cn1	309
C-S	C[S](=O)=O + CS(=O)(=O)c1cn[c]cn1	310
C-H	[CH2]S(=O)(=O)c1cnc(S(C)(=O)=O)cn1 + hydrogen atom ([H])	439
C-H	CS(=O)(=O)c1[c]nc(S(C)(=O)=O)cn1 + hydrogen atom ([H])	465

CS(=O)(=O)c1cnc(S)cn1

bond	radicals formed	bond dissociation enthalpy (kJ/mol)
C-S	methyl radical ([CH3]) + O=[S](=O)c1cnc(S)cn1	306
C-S	C[S](=O)=O + Sc1cn[c]cn1	319
C-S	CS(=O)(=O)c1cn[c]cn1 + sulfanyl radical ([SH])	358
S-H	CS(=O)(=O)c1cnc([S])cn1 + hydrogen atom ([H])	366
C-H	[CH2]S(=O)(=O)c1cnc(S)cn1 + hydrogen atom ([H])	438
C-H	CS(=O)(=O)c1cnc(S)[c]n1 + hydrogen atom ([H])	453
C-H	CS(=O)(=O)c1[c]nc(S)cn1 + hydrogen atom ([H])	463

CS(=O)(=O)c1cnc([N+](=O)[O-])cn1

bond	radicals formed	bond dissociation enthalpy (kJ/mol)
C-N	CS(=O)(=O)c1cn[c]cn1 + O=[N+][O-]	262
C-S	methyl radical ([CH3]) + O=[N+]([O-])c1cnc([S](=O)=O)cn1	310
C-S	C[S](=O)=O + O=[N+]([O-])c1cn[c]cn1	310
C-H	[CH2]S(=O)(=O)c1cnc([N+](=O)[O-])cn1 + hydrogen atom ([H])	439
C-H	CS(=O)(=O)c1cnc([N+](=O)[O-])[c]n1 + hydrogen atom ([H])	464
C-H	CS(=O)(=O)c1[c]nc([N+](=O)[O-])cn1 + hydrogen atom ([H])	467